**Car of single atoms of Al and O, Al12O13, computed**

Start (Å):
O -6.66 0.05 0.03
O -2.62 0.00 -0.06
Al -0.76 0.08 0.02
O 1.12 -0.01 0.07
Al 3.17 -0.05 0.02
O 5.04 -0.10 0.10
Al 6.58 0.31 0.02
O 6.55 2.21 0.02
Al 4.97 2.68 -0.10
O 3.09 2.85 0.06
Al 2.32 4.63 0.02
O 0.78 5.30 0.01
Al -1.14 5.42 -0.01
O -2.81 4.80 0.04
Al -3.70 3.10 0.01
O -5.29 2.64 0.09
Al -6.63 1.93 -0.02
O -2.12 -2.01 0.04
Al -5.66 -1.99 0.07
O -4.98 -3.62 0.03
Al -3.08 -3.63 -0.04
O 5.82 -1.98 -0.04
Al 2.10 -1.93 0.10
O 3.03 -3.54 0.06
Al 4.95 -3.66 -0.07

Relaxed: Al12O13
Energy released: 31.1 eV, ±2%

Relaxed positions (Å):
O (-5.24, -0.35, 0.50); O (-2.38, 0.49, -0.23); Al (-1.01, -0.43, 0.51); O (0.14, 0.63, 1.15); Al (1.69, 0.69, 0.42); O (3.27, 0.90, 1.27); Al (4.60, 0.02, 0.50); O (5.16, 1.41, -0.31); Al (3.79, 2.36, 0.18); O (2.07, 2.17, -0.53); Al (2.04, 3.92, -0.39); O (0.69, 4.81, -0.81); Al (-0.95, 4.68, -1.25); O (-1.75, 3.22, -1.03); Al (-2.94, 2.12, -0.60); O (-4.57, 2.21, -0.35); Al (-6.01, 1.22, 0.01); O (-0.24, -1.89, -0.21); Al (-3.62, -0.58, 0.53); O (-2.30, -1.55, 1.16); Al (-1.50, -3.17, 0.52); O (4.90, -1.62, 0.48); Al (1.49, -1.71, -0.46); O (2.56, -3.02, -0.53); Al (4.19, -3.08, -0.05)

**Heart of single atoms of H, H20**

Start (Å):
H (0.00, 1.07, 0.01); H (0.53, 2.00, 0.07); H (1.32, 2.63, -0.07); H (2.46, 2.55, -0.04); H (3.38, 1.85, -0.04); H (3.56, 0.80, -0.07); H (3.21, -0.25, 0.06); H (2.51, -1.17, 0.01); H (1.86, -1.84, 0.15); H (0.85, -2.42, 0.07); H (0.22, -3.19, -0.00); H (-0.86, -2.50, -0.03); H (-1.71, -1.65, -0.02); H (-2.48, -1.05, -0.04); H (-3.22, -0.21, 0.12); H (-3.38, 0.83, -0.02); H (-3.29, 1.92, -0.04); H (-2.49, 2.53, 0.10); H (-1.39, 2.62, -0.02); H (-0.66, 1.94, 0.09)

Relaxed: 10 H2
Energy released: 1398 kJ/mol, ±2%

**Stick-man of single atoms of N, N18**

Start (Å):
N (0.70, 1.25, -0.16); N (-0.77, 1.16, -0.10); N (-1.37, 0.07, -0.01); N (-0.66, -1.09, 0.04); N (0.67, -1.27, 0.12); N (0.02, -2.82, -0.06); N (-0.03, -4.20, -0.01); N (-0.02, -5.54, 0.03); N (-3.33, -1.59, 0.04); N (-1.86, -2.19, -0.12); N (1.93, -1.90, -0.02); N (3.24, -1.29, 0.01); N (-2.30, -9.36, 0.07); N (-1.68, -8.19, 0.07); N (-1.07, -7.12, 0.04); N (1.06, -7.12, -0.00); N (1.61, -8.20, -0.04); N (2.39, -9.23, 0.06)

Relaxed: N6, 2 N3 and 3 N2
Energy released: 697 kcal/mol, ±2%

Heated to 2200 K, 1.5 ps at each temperature: 2 N3 and 6 N2